Conformers (computed, gas phase, atoms numbered as in the SMILES, hydrogens last, ±0.4 kJ/mol)

**Fc1ccc(C[C@@H](Cl)C(F)F)cc1**

conformer: shape | relative energy (kJ/mol)
- 1: C4-C5-C6-C7 81°; C5-C6-C7-Cl8 69°; C6-C7-C9-F10 67° | 0.00
- 2: C4-C5-C6-C7 87°; C5-C6-C7-Cl8 -67°; C6-C7-C9-F10 172° | 0.21
- 3: C4-C5-C6-C7 103°; C5-C6-C7-Cl8 176°; C6-C7-C9-F10 -180° | 3.33
- 4: C4-C5-C6-C7 81°; C5-C6-C7-Cl8 67°; C6-C7-C9-F10 179° | 6.56
- 5: C4-C5-C6-C7 112°; C5-C6-C7-Cl8 163°; C6-C7-C9-F10 57° | 8.95

**Fc1ccc(CCCl)cc1**

- 1: C4-C5-C6-C7 89°; C5-C6-C7-Cl8 -180° | 0.00
- 2: C4-C5-C6-C7 82°; C5-C6-C7-Cl8 67° | 1.61

**N#C[C@@H](Cl)CB(O)O**

- 1: C2-C3-C5-B6 -60°; C3-C5-B6-O7 43°; C5-B6-O7-H12 -1°; C5-B6-O8-H13 -177° | 0.00
- 2: C2-C3-C5-B6 175°; C3-C5-B6-O7 -35°; C5-B6-O7-H12 179°; C5-B6-O8-H13 177° | 10.77
- 3: C2-C3-C5-B6 -61°; C3-C5-B6-O7 -134°; C5-B6-O7-H12 5°; C5-B6-O8-H13 -2° | 13.39
- 4: C2-C3-C5-B6 -64°; C3-C5-B6-O7 27°; C5-B6-O7-H12 180°; C5-B6-O8-H13 -177° | 16.92

**N#C[C@@H](Cl)CCC(=O)O**

- 1: C2-C3-C5-C6 57°; C3-C5-C6-C7 66°; C5-C6-C7-O8 -3°; C6-C7-O9-H15 179° | 0.00
- 2: C2-C3-C5-C6 -59°; C3-C5-C6-C7 178°; C5-C6-C7-O8 -1°; C6-C7-O9-H15 180° | 3.72
- 3: C2-C3-C5-C6 61°; C3-C5-C6-C7 178°; C5-C6-C7-O8 3°; C6-C7-O9-H15 -180° | 6.48
- 4: C2-C3-C5-C6 176°; C3-C5-C6-C7 -177°; C5-C6-C7-O8 0°; C6-C7-O9-H15 180° | 6.79
- 5: C2-C3-C5-C6 -63°; C3-C5-C6-C7 -91°; C5-C6-C7-O8 -30°; C6-C7-O9-H15 177° | 9.44

**N#CC[C@@H](Cl)C#N**

conformer: shape; relative energy (kJ/mol)
- 1: C2-C3-C4-Cl5 64°; 0.00
- 2: C2-C3-C4-Cl5 175°; 1.01
- 3: C2-C3-C4-Cl5 -61°; 3.62

**N#CC[C@@H](Cl)C1CC1**

conformer: shape | relative energy (kJ/mol)
- 1: C2-C3-C4-Cl5 175°; C3-C4-C6-C7 159° | 0.00
- 2: C2-C3-C4-Cl5 -68°; C3-C4-C6-C7 154° | 2.38
- 3: C2-C3-C4-Cl5 64°; C3-C4-C6-C7 156° | 3.53
- 4: C2-C3-C4-Cl5 -66°; C3-C4-C6-C7 -86° | 6.53
- 5: C2-C3-C4-Cl5 64°; C3-C4-C6-C7 -81° | 6.84